## Torsional energies, calculated (gas phase, the rest relaxed at each angle, atoms numbered as in the SMILES, hydrogens last, from a machine-learned potential, ±0.1 kcal/mol)

### C#C[C@@H]1COC(=O)[C@@H]1C1CC1

C6-C8-C9-C10 angle (degrees),energy (kcal/mol)
-165,1.8
-150,2.6
-135,3.1
-120,3.5
-105,3.6
-90,3.3
-75,2.9
-60,3.1
-45,4.2
-30,5.7
-15,6.1
0,4.6
15,2.7
30,1.2
45,0.8
60,1.3
75,2.6
90,3.6
105,3.3
120,2.0
135,0.6
150,0.0
165,0.1
180,0.8

### C[Si](C)(C)c1ccco1

C1-Si2-C5-C6 angle (degrees),energy (kcal/mol)
-165,0.8
-150,0.4
-135,0.1
-120,0.0
-105,0.1
-90,0.4
-75,0.8
-60,1.0
-45,0.9
-30,0.5
-15,0.1
0,0.0
15,0.1
30,0.5
45,0.9
60,1.0
75,0.8
90,0.4
105,0.1
120,0.0
135,0.1
150,0.4
165,0.8
180,1.0

### CC#C/C=C/CC=O

C5-C6-C7-O8 angle (degrees),energy (kcal/mol)
-165,0.8
-150,0.5
-135,0.2
-120,0.0
-105,0.1
-90,0.4
-75,0.8
-60,1.1
-45,1.1
-30,0.7
-15,0.2
0,0.1
15,0.2
30,0.7
45,1.1
60,1.1
75,0.8
90,0.4
105,0.1
120,0.0
135,0.2
150,0.5
165,0.8
180,1.0

### C#C/C=C/C=N/C(C)(C)C

C3-C4-C5-N6 angle (degrees),energy (kcal/mol)
-165,0.5
-150,1.8
-135,3.8
-120,6.0
-105,7.6
-90,7.8
-75,6.8
-60,5.3
-45,3.9
-30,3.0
-15,2.5
0,2.4
15,2.5
30,3.0
45,3.9
60,5.3
75,6.8
90,7.8
105,7.6
120,6.0
135,3.8
150,1.8
165,0.5
180,0.0

### C#CCc1ccn[nH]1

C2-C3-C4-C5 angle (degrees),energy (kcal/mol)
-165,0.1
-150,0.3
-135,0.6
-120,1.0
-105,1.4
-90,1.7
-75,2.0
-60,2.1
-45,1.9
-30,1.7
-15,1.5
0,1.4
15,1.5
30,1.7
45,1.9
60,2.1
75,2.0
90,1.7
105,1.4
120,1.0
135,0.6
150,0.3
165,0.1
180,0.0

### CC(=O)C=C=C[S@@](C)=O

C5-C6-S7-C8 angle (degrees),energy (kcal/mol)
-165,1.3
-150,0.8
-135,0.2
-120,0.0
-105,0.5
-90,1.4
-75,2.2
-60,2.4
-45,2.2
-30,1.8
-15,1.3
0,1.0
15,0.9
30,1.0
45,1.3
60,1.4
75,1.3
90,0.8
105,0.3
120,0.0
135,0.1
150,0.4
165,0.9
180,1.3